**Tautomeric equilibria (computed, gas phase, 298.15 K, machine-learned potential, ±0.02 eV)**

tautomer A: tautomer B; ΔH (A to B) (eV); ΔG (A to B) (eV)
- Cc1ccc(C=C(O)OO)cc1: Cc1ccc(CC(=O)OO)cc1; -0.998; -0.971
- COC(=O)COC(O)=C(N)Cl: COC(=O)COC(=O)C(N)Cl; -1.182; -1.172
- COC(=O)COC(O)C(=N)Cl: COC(=O)COC(=O)C(N)Cl; -0.890; -0.912
- COC(O)=COC(O)=C(N)Cl: COC(=O)COC(=O)C(N)Cl; -2.340; -2.340
- COC(O)=COC(=O)C(N)Cl: COC(=O)COC(=O)C(N)Cl; -1.187; -1.168